Calculated bond lengths and angles of NCc1cccc(/C=C/CBr)c1 (gas phase, atoms numbered as in the SMILES, hydrogens last):

bond	length (Å)
N1-C2	1.461
C2-C3	1.508
C3:C4	1.391
C4:C5	1.393
C5:C6	1.385
C6:C7	1.400
C7-C8	1.466
C8=C9	1.339
C9-C10	1.479
C10-Br11	1.965
C7:C12	1.396
C12:C3	1.394
N1-H13	1.010
N1-H14	1.012
C2-H15	1.095
C2-H16	1.092
C4-H17	1.082
C5-H18	1.081
C6-H19	1.081
C8-H20	1.086
C9-H21	1.083
C10-H22	1.085
C10-H23	1.085
C12-H24	1.082

angle	value (degrees)
N1-C2-C3	111.4
C2-C3-C4	120.4
C2-C3-C12	120.8
C4-C3-C12	118.9
C3-C4-C5	120.3
C4-C5-C6	120.4
C5-C6-C7	120.2
C6-C7-C8	122.9
C6-C7-C12	118.7
C8-C7-C12	118.4
C7-C8-C9	126.7
C8-C9-C10	122.3
C9-C10-Br11	110.6
C7-C12-C3	121.5